## Conformers (calculated, gas phase, atoms numbered as in the SMILES, hydrogens last, machine-learned potential, ±0.4 kJ/mol)

### CCOc1cccc(C(=O)O/N=C(\CN)c2cnnnc2)c1

conformer	shape	ΔE (kJ/mol)
1	C1-C2-O3-C4 179°; C2-O3-C4-C5 -180°; C7-C8-C9-O10 -177°; C8-C9-O11-N12 -174°; C9-O11-N12-C13 -170°	0.00
2	C1-C2-O3-C4 -179°; C2-O3-C4-C5 0°; C7-C8-C9-O10 5°; C8-C9-O11-N12 -174°; C9-O11-N12-C13 -167°	2.44
3	C1-C2-O3-C4 180°; C2-O3-C4-C5 -180°; C7-C8-C9-O10 3°; C8-C9-O11-N12 -174°; C9-O11-N12-C13 -169°	3.13
4	C1-C2-O3-C4 179°; C2-O3-C4-C5 1°; C7-C8-C9-O10 179°; C8-C9-O11-N12 177°; C9-O11-N12-C13 174°	4.03
5	C1-C2-O3-C4 77°; C2-O3-C4-C5 5°; C7-C8-C9-O10 2°; C8-C9-O11-N12 -175°; C9-O11-N12-C13 -170°	7.13

### CCOc1cccc(C(=O)c2cc(C(N)=O)n[nH]2)c1

conformer	shape	ΔE (kJ/mol)
1	C1-C2-O3-C4 180°; C2-O3-C4-C5 0°; C7-C8-C9-O10 -28°; C8-C9-C11-C12 -14°; C12-C13-C14-N15 -180°	0.00
2	C1-C2-O3-C4 180°; C2-O3-C4-C5 1°; C7-C8-C9-O10 -150°; C8-C9-C11-C12 14°; C12-C13-C14-N15 178°	0.35
3	C1-C2-O3-C4 79°; C2-O3-C4-C5 -178°; C7-C8-C9-O10 152°; C8-C9-C11-C12 -15°; C12-C13-C14-N15 -180°	1.41
4	C1-C2-O3-C4 -77°; C2-O3-C4-C5 175°; C7-C8-C9-O10 26°; C8-C9-C11-C12 14°; C12-C13-C14-N15 178°	2.20

### CCOc1cccc([C@H](O)C(N)=O)c1

conformer	shape	ΔE (kJ/mol)
1	C1-C2-O3-C4 -179°; C2-O3-C4-C5 179°; C7-C8-C9-O10 -144°; C8-C9-O10-H24 -135°; C8-C9-C11-N12 -48°; hydrogen bond O10-H···O13 1.95 Å	0.00
2	C1-C2-O3-C4 179°; C2-O3-C4-C5 -179°; C7-C8-C9-O10 -142°; C8-C9-O10-H24 -135°; C8-C9-C11-N12 -49°; hydrogen bond O10-H···O13 1.95 Å	0.05
3	C1-C2-O3-C4 180°; C2-O3-C4-C5 0°; C7-C8-C9-O10 -145°; C8-C9-O10-H24 -134°; C8-C9-C11-N12 -48°; hydrogen bond O10-H···O13 1.95 Å	3.23
4	C1-C2-O3-C4 -79°; C2-O3-C4-C5 179°; C7-C8-C9-O10 -142°; C8-C9-O10-H24 -134°; C8-C9-C11-N12 -50°; hydrogen bond O10-H···O13 1.95 Å	4.13
5	C1-C2-O3-C4 180°; C2-O3-C4-C5 -179°; C7-C8-C9-O10 40°; C8-C9-O10-H24 -136°; C8-C9-C11-N12 -47°; hydrogen bond O10-H···O13 1.96 Å	4.18

### CCOc1cccc(CC(=O)[C@H]2CCCC[C@H]3CCC[C@@H]32)c1

conformer	shape	ΔE (kJ/mol)
1	C1-C2-O3-C4 -180°; C2-O3-C4-C5 180°; C7-C8-C9-C10 -104°; C8-C9-C10-O11 -104°; C9-C10-C12-C13 102°	0.00
2	C1-C2-O3-C4 180°; C2-O3-C4-C5 -1°; C7-C8-C9-C10 125°; C8-C9-C10-O11 89°; C9-C10-C12-C13 -60°	5.25
3	C1-C2-O3-C4 179°; C2-O3-C4-C5 1°; C7-C8-C9-C10 -63°; C8-C9-C10-O11 108°; C9-C10-C12-C13 -42°	7.77
4	C1-C2-O3-C4 77°; C2-O3-C4-C5 6°; C7-C8-C9-C10 -77°; C8-C9-C10-O11 116°; C9-C10-C12-C13 105°	9.23
5	C1-C2-O3-C4 179°; C2-O3-C4-C5 1°; C7-C8-C9-C10 -88°; C8-C9-C10-O11 8°; C9-C10-C12-C13 -58°	15.88

### CCOc1cccc(CC(=O)[C@H]2CCCC[C@@H]3CCC[C@H]32)c1

conformer	shape	ΔE (kJ/mol)
1	C1-C2-O3-C4 -78°; C2-O3-C4-C5 -5°; C7-C8-C9-C10 77°; C8-C9-C10-O11 -107°; C9-C10-C12-C13 108°	0.00
2	C1-C2-O3-C4 178°; C2-O3-C4-C5 -178°; C7-C8-C9-C10 53°; C8-C9-C10-O11 -94°; C9-C10-C12-C13 -75°	4.23
3	C1-C2-O3-C4 179°; C2-O3-C4-C5 0°; C7-C8-C9-C10 58°; C8-C9-C10-O11 -124°; C9-C10-C12-C13 50°	6.01
4	C1-C2-O3-C4 178°; C2-O3-C4-C5 1°; C7-C8-C9-C10 -80°; C8-C9-C10-O11 18°; C9-C10-C12-C13 -60°	8.97
5	C1-C2-O3-C4 79°; C2-O3-C4-C5 -178°; C7-C8-C9-C10 -120°; C8-C9-C10-O11 -123°; C9-C10-C12-C13 54°	9.18

### CCOc1cccc(CC(=O)[C@H]2CCCC[C@@H]3CCC[C@@H]32)c1

conformer	shape	ΔE (kJ/mol)
1	C1-C2-O3-C4 178°; C2-O3-C4-C5 -178°; C7-C8-C9-C10 73°; C8-C9-C10-O11 -106°; C9-C10-C12-C13 95°	0.00
2	C1-C2-O3-C4 -77°; C2-O3-C4-C5 176°; C7-C8-C9-C10 -108°; C8-C9-C10-O11 -108°; C9-C10-C12-C13 91°	9.04
3	C1-C2-O3-C4 -179°; C2-O3-C4-C5 178°; C7-C8-C9-C10 -118°; C8-C9-C10-O11 -9°; C9-C10-C12-C13 -62°	10.01
4	C1-C2-O3-C4 80°; C2-O3-C4-C5 -180°; C7-C8-C9-C10 -122°; C8-C9-C10-O11 -92°; C9-C10-C12-C13 -72°	10.80
5	C1-C2-O3-C4 77°; C2-O3-C4-C5 -176°; C7-C8-C9-C10 63°; C8-C9-C10-O11 -100°; C9-C10-C12-C13 -73°	12.95